**Computed conformers of CN(C)[C@@](c1ccsn1)(c1cnnc(N)c1CO)P(C)C (gas phase, atoms numbered as in the SMILES, hydrogens last, from a machine-learned potential, ±0.4 kJ/mol)**

conformer: shape, relative energy (kJ/mol)
- 1: C1-N2-C4-C5 171°; N2-C4-C5-C6 -23°; N2-C4-C10-C11 84°; N13-C14-N15-H31 12°; C14-C16-C17-O18 67°; hydrogen bond N15-H···O18 2.17 Å; hydrogen bond O18-H···N9 2.20 Å, 0.00
- 2: C1-N2-C4-C5 -52°; N2-C4-C5-C6 87°; N2-C4-C10-C11 13°; N13-C14-N15-H31 11°; C14-C16-C17-O18 64°; hydrogen bond N15-H···O18 2.18 Å, 10.27
- 3: C1-N2-C4-C5 37°; N2-C4-C5-C6 74°; N2-C4-C10-C11 2°; N13-C14-N15-H31 12°; C14-C16-C17-O18 69°; hydrogen bond N15-H···O18 2.22 Å, 18.36
- 4: C1-N2-C4-C5 -62°; N2-C4-C5-C6 172°; N2-C4-C10-C11 -122°; N13-C14-N15-H31 12°; C14-C16-C17-O18 56°; hydrogen bond N15-H···O18 2.05 Å, 25.36
- 5: C1-N2-C4-C5 178°; N2-C4-C5-C6 -31°; N2-C4-C10-C11 87°; N13-C14-N15-H31 12°; C14-C16-C17-O18 66°; hydrogen bond N15-H···O18 2.16 Å; hydrogen bond O18-H···N9 2.19 Å, 32.99